# Tautomers (calculated, gas phase, 298.15 K, ±0.6 kcal/mol)

| tautomer A | tautomer B | ΔH (A to B) (kcal/mol) | ΔG (A to B) (kcal/mol) |
| --- | --- | --- | --- |
| NC(=O)CC(=O)C=CCS | NC(=O)C=C(O)C=CCS | -1.7 | -1.6 |
| NC(=O)CC(=O)C=CCS | N=C(O)CC(=O)C=CCS | 12.9 | 13.4 |
| NC(=O)CC(=O)C=CCS | N=C(O)C=C(O)C=CCS | 12.7 | 13.6 |
| NC(=O)CC(=O)C=CCS | NC(O)=CC(=O)C=CCS | 3.4 | 3.8 |
| C=C(COC=CC(C)=O)c1ccc(N)cc1 | CC(=O)C=COCC(C)=C1C=CC(=N)C=C1 | 16.9 | 16.3 |
| C=C(COC=CC(C)=O)c1ccc(N)cc1 | C=C(O)C=COCC(C)=C1C=CC(=N)C=C1 | 28.8 | 28.8 |
| C=C(COC=CC(C)=O)c1ccc(N)cc1 | C=C(O)C=COCC(=C)c1ccc(N)cc1 | 12.3 | 12.8 |
| CC(=O)OCC(=O)N(C)CCC#N | CC(=O)OC=C(O)N(C)CCC#N | 23.7 | 24.2 |
| CC(=O)OCC(=O)N(C)CCC#N | C=C(O)OCC(=O)N(C)CCC#N | 26.3 | 27.1 |
| CC(=O)OCC(=O)N(C)CCC#N | C=C(O)OC=C(O)N(C)CCC#N | 49.0 | 49.7 |